**Computed conformers (isolated molecules, atoms numbered as in the SMILES, hydrogens last, from a machine-learned potential, ±0.004 eV)**

**COc1cccc(C#N)c1C1CC1**

| conformer | shape | energy above the lowest (eV) |
| --- | --- | --- |
| 1 | C1-O2-C3-C4 0°; C7-C10-C11-C12 -143° | 0.000 |
| 2 | C1-O2-C3-C4 0°; C7-C10-C11-C12 121° | 0.003 |
| 3 | C1-O2-C3-C4 112°; C7-C10-C11-C12 131° | 0.100 |

**COc1cccc(C(N)=O)c1Cl**

| conformer | shape | energy above the lowest (eV) |
| --- | --- | --- |
| 1 | C1-O2-C3-C4 1°; C6-C7-C8-N9 146°; C7-C8-N9-H19 176° | 0.000 |
| 2 | C1-O2-C3-C4 2°; C6-C7-C8-N9 59°; C7-C8-N9-H19 18° | 0.074 |
| 3 | C1-O2-C3-C4 90°; C6-C7-C8-N9 145°; C7-C8-N9-H19 176° | 0.097 |
| 4 | C1-O2-C3-C4 -94°; C6-C7-C8-N9 147°; C7-C8-N9-H19 17° | 0.102 |
| 5 | C1-O2-C3-C4 100°; C6-C7-C8-N9 55°; C7-C8-N9-H19 175° | 0.157 |

**COc1cccc(CO)c1C#N**

| conformer | shape | energy above the lowest (eV) |
| --- | --- | --- |
| 1 | C1-O2-C3-C4 -1°; C6-C7-C8-O9 113°; C7-C8-O9-H21 78° | 0.000 |
| 2 | C1-O2-C3-C4 -1°; C6-C7-C8-O9 0°; C7-C8-O9-H21 179° | 0.022 |
| 3 | C1-O2-C3-C4 0°; C6-C7-C8-O9 -15°; C7-C8-O9-H21 -72° | 0.026 |
| 4 | C1-O2-C3-C4 -1°; C6-C7-C8-O9 -67°; C7-C8-O9-H21 -67° | 0.049 |

**COc1cccc(Cc2ccccc2)c1S**

| conformer | shape | energy above the lowest (eV) |
| --- | --- | --- |
| 1 | C1-O2-C3-C4 1°; C6-C7-C8-C9 0°; C7-C8-C9-C10 -87°; C7-C15-S16-H30 -180° | 0.000 |
| 2 | C1-O2-C3-C4 0°; C6-C7-C8-C9 105°; C7-C8-C9-C10 -45°; C7-C15-S16-H30 -169° | 0.002 |
| 3 | C1-O2-C3-C4 -1°; C6-C7-C8-C9 -105°; C7-C8-C9-C10 49°; C7-C15-S16-H30 168° | 0.003 |
| 4 | C1-O2-C3-C4 0°; C6-C7-C8-C9 73°; C7-C8-C9-C10 67°; C7-C15-S16-H30 -177° | 0.029 |

**COc1cccc(S(C)(=O)=O)c1F**

| conformer | shape | energy above the lowest (eV) |
| --- | --- | --- |
| 1 | C1-O2-C3-C4 1°; C6-C7-S8-C9 119° | 0.000 |
| 2 | C1-O2-C3-C4 142°; C6-C7-S8-C9 117° | 0.068 |
| 3 | C1-O2-C3-C4 0°; C6-C7-S8-C9 0° | 0.202 |
| 4 | C1-O2-C3-C4 -180°; C6-C7-S8-C9 0° | 0.271 |

**COc1cccc([N+](=O)[O-])c1O**

| conformer | shape | energy above the lowest (eV) |
| --- | --- | --- |
| 1 | C1-O2-C3-C4 0°; C6-C7-N8-O9 0°; C7-C11-O12-H19 0°; hydrogen bond O12-H···O10 1.71 Å | 0.000 |
| 2 | C1-O2-C3-C4 179°; C6-C7-N8-O9 0°; C7-C11-O12-H19 0°; hydrogen bond O12-H···O10 1.66 Å | 0.142 |
| 3 | C1-O2-C3-C4 0°; C6-C7-N8-O9 148°; C7-C11-O12-H19 -177° | 0.204 |

19
COc1cccc([N+](=O)[O-])c1O conformer 1, 0.000 eV
C 0.6015 0.3275 -3.0627
O -0.3221 -0.1057 -2.0815
C 0.0536 0.0359 -0.7927
C 1.2563 0.5606 -0.3612
C 1.5424 0.6613 1.0084
C 0.6286 0.2396 1.9417
C -0.5913 -0.2909 1.5029
N -1.5357 -0.7258 2.5148
O -1.2311 -0.6136 3.6863
O -2.6221 -1.1961 2.1431
C -0.9096 -0.4077 0.1474
O -2.0463 -0.9027 -0.3420
H 0.1262 0.1401 -4.0188
H 1.5337 -0.2364 -3.0005
H 0.8119 1.3932 -2.9603
H 1.9867 0.8978 -1.0798
H 2.4887 1.0726 1.3250
H 0.8170 0.3028 3.0005
H -2.5884 -1.1525 0.4295

19
COc1cccc([N+](=O)[O-])c1O conformer 2, 0.142 eV
C 0.0719 -0.3688 -2.9761
O -0.3436 0.6948 -2.1206
C -0.2702 0.6264 -0.7699
C -0.6949 1.7757 -0.1165
C -0.6939 1.8811 1.2705
C -0.2611 0.8204 2.0365
C 0.1683 -0.3376 1.3908
N 0.6136 -1.4324 2.2388
O 0.5872 -1.2873 3.4443
O 1.0063 -2.4811 1.7005
C 0.1796 -0.4753 -0.0102
O 0.5886 -1.5890 -0.6393
H 1.1237 -0.6015 -2.8386
H -0.0950 0.0120 -3.9783
H -0.5237 -1.2625 -2.8153
H -1.0308 2.5945 -0.7363
H -1.0327 2.7905 1.7422
H -0.2452 0.8545 3.1129
H 0.8518 -2.2144 0.0646

19
COc1cccc([N+](=O)[O-])c1O conformer 3, 0.204 eV
C 0.5883 -2.4620 1.7072
O 0.4748 -1.9200 0.4021
C 0.1610 -0.5975 0.3075
C -0.0610 0.2607 1.3669
C -0.4033 1.5936 1.1165
C -0.5239 2.0486 -0.1795
C -0.2754 1.1764 -1.2386
N -0.3890 1.7079 -2.5952
O 0.3446 1.2462 -3.4534
O -1.2049 2.6043 -2.7724
C 0.0676 -0.1513 -1.0257
O 0.2717 -1.0229 -2.0278
H 0.8184 -3.5132 1.5761
H 1.3926 -1.9746 2.2585
H -0.3496 -2.3560 2.2528
H 0.0219 -0.0913 2.3835
H -0.5769 2.2644 1.9439
H -0.8024 3.0658 -0.4045
H 0.4456 -1.8792 -1.6181